Calculated conformers (gas phase, atoms numbered as in the SMILES, hydrogens last, ±0.4 kJ/mol)

**CO/C=C(\C1CC1)[N+](=O)[O-]**

conformer	shape	relative energy (kJ/mol)
1	C1-O2-C3-C4 180°; C3-C4-C5-C6 40°; C3-C4-N8-O9 -9°	0.00
2	C1-O2-C3-C4 -179°; C3-C4-C5-C6 37°; C3-C4-N8-O9 -3°	4.67
3	C1-O2-C3-C4 25°; C3-C4-C5-C6 117°; C3-C4-N8-O9 165°	13.55

**C=C[C@H](CC)[C@H](C)[C@H]1[C@H]2CCC[C@@H]2CCN[C@H]1O**

conformer	shape	relative energy (kJ/mol)
1	C1-C2-C3-C4 -109°; C2-C3-C4-C5 72°; C2-C3-C6-C7 67°; C3-C6-C8-C9 -173°; N16-C17-O18-H47 -50°	0.00
2	C1-C2-C3-C4 -108°; C2-C3-C4-C5 -68°; C2-C3-C6-C7 -53°; C3-C6-C8-C9 56°; N16-C17-O18-H47 -64°	4.29
3	C1-C2-C3-C4 -106°; C2-C3-C4-C5 179°; C2-C3-C6-C7 68°; C3-C6-C8-C9 -172°; N16-C17-O18-H47 179°	5.07
4	C1-C2-C3-C4 15°; C2-C3-C4-C5 72°; C2-C3-C6-C7 67°; C3-C6-C8-C9 -172°; N16-C17-O18-H47 -50°	6.24
5	C1-C2-C3-C4 -113°; C2-C3-C4-C5 61°; C2-C3-C6-C7 37°; C3-C6-C8-C9 -85°; N16-C17-O18-H47 -54°	6.25

**C=C[C@H](CC)[C@H](C)[C@H]1[C@@H]2CCC[C@H]2CCN[C@@H]1O**

conformer	shape	relative energy (kJ/mol)
1	C1-C2-C3-C4 -116°; C2-C3-C4-C5 57°; C2-C3-C6-C7 -62°; C3-C6-C8-C9 79°; N16-C17-O18-H47 -78°	0.00
2	C1-C2-C3-C4 -111°; C2-C3-C4-C5 -65°; C2-C3-C6-C7 23°; C3-C6-C8-C9 -69°; N16-C17-O18-H47 -86°	5.01
3	C1-C2-C3-C4 -112°; C2-C3-C4-C5 61°; C2-C3-C6-C7 -53°; C3-C6-C8-C9 -89°; N16-C17-O18-H47 58°	7.09
4	C1-C2-C3-C4 27°; C2-C3-C4-C5 65°; C2-C3-C6-C7 -46°; C3-C6-C8-C9 -91°; N16-C17-O18-H47 40°	8.64
5	C1-C2-C3-C4 -4°; C2-C3-C4-C5 -73°; C2-C3-C6-C7 -54°; C3-C6-C8-C9 81°; N16-C17-O18-H47 -54°	10.64

**C=C[C@H](CC)[C@@H](C)[C@H]1[C@@H]2CCC[C@H]2CCN[C@H]1O**

conformer	shape	relative energy (kJ/mol)
1	C1-C2-C3-C4 -118°; C2-C3-C4-C5 59°; C2-C3-C6-C7 176°; C3-C6-C8-C9 152°; N16-C17-O18-H47 -37°	0.00
2	C1-C2-C3-C4 -110°; C2-C3-C4-C5 69°; C2-C3-C6-C7 -159°; C3-C6-C8-C9 156°; N16-C17-O18-H47 174°	9.89
3	C1-C2-C3-C4 -104°; C2-C3-C4-C5 -68°; C2-C3-C6-C7 179°; C3-C6-C8-C9 175°; N16-C17-O18-H47 -60°	11.81
4	C1-C2-C3-C4 -100°; C2-C3-C4-C5 -66°; C2-C3-C6-C7 171°; C3-C6-C8-C9 -40°; N16-C17-O18-H47 -36°	12.00
5	C1-C2-C3-C4 13°; C2-C3-C4-C5 75°; C2-C3-C6-C7 84°; C3-C6-C8-C9 -61°; N16-C17-O18-H47 -37°	18.36

**C#CC/C=C/c1cccc(N)c1**

conformer	shape	relative energy (kJ/mol)
1	C2-C3-C4-C5 -1°; C4-C5-C6-C7 12°; C9-C10-N11-H21 -27°	0.00
2	C2-C3-C4-C5 0°; C4-C5-C6-C7 -165°; C9-C10-N11-H21 -28°	0.19
3	C2-C3-C4-C5 -124°; C4-C5-C6-C7 166°; C9-C10-N11-H21 -27°	2.23
4	C2-C3-C4-C5 124°; C4-C5-C6-C7 -11°; C9-C10-N11-H21 27°	2.36
5	C2-C3-C4-C5 -123°; C4-C5-C6-C7 -14°; C9-C10-N11-H21 27°	2.43

**C#CC/C=C\c1cccc(N)c1**

conformer	shape	relative energy (kJ/mol)
1	C2-C3-C4-C5 -103°; C4-C5-C6-C7 -141°; C9-C10-N11-H21 28°	0.00
2	C2-C3-C4-C5 103°; C4-C5-C6-C7 -40°; C9-C10-N11-H21 156°	1.39
3	C2-C3-C4-C5 -140°; C4-C5-C6-C7 -41°; C9-C10-N11-H21 157°	3.10